Calculated positions (Å), molecules relaxed and distorted. Atoms in the order of the SMILES, hydrogens last

## CC(=O)C/C=N/OC(=O)COC(F)(F)F

0.359 eV higher:
atom  x (Å)   y (Å)   z (Å)
C1    0.851   -1.853  -4.169
C2    1.409   -1.111  -2.986
O3    2.556   -1.228  -2.620
C4    0.443   -0.184  -2.265
C5    1.056   0.435   -1.058
N6    0.443   0.332   0.052
O7    1.248   1.004   0.935
C8    0.589   0.943   2.285
O9    1.122   1.469   3.209
C10   -0.724  0.180   2.354
O11   -1.199  0.172   3.691
C12   -2.124  1.102   3.970
F13   -1.744  2.333   3.627
F14   -3.276  0.870   3.321
F15   -2.366  1.070   5.263
H16   0.425   -1.151  -4.886
H17   1.633   -2.438  -4.641
H18   0.044   -2.510  -3.843
H19   0.144   0.596   -2.972
H20   -0.463  -0.727  -1.993
H21   2.006   0.953   -1.129
H22   -0.563  -0.854  2.065
H23   -1.452  0.604   1.668

Relaxed:
atom  x (Å)   y (Å)   z (Å)
C1    0.851   -1.853  -4.169
C2    1.409   -1.111  -2.986
O3    2.556   -1.228  -2.620
C4    0.443   -0.184  -2.265
C5    1.056   0.435   -1.058
N6    0.443   0.332   0.052
O7    1.188   0.999   1.058
C8    0.589   0.943   2.285
O9    1.122   1.469   3.209
C10   -0.724  0.180   2.354
O11   -1.199  0.172   3.691
C12   -2.124  1.102   3.970
F13   -1.744  2.333   3.627
F14   -3.276  0.870   3.321
F15   -2.366  1.070   5.263
H16   0.425   -1.151  -4.886
H17   1.633   -2.438  -4.641
H18   0.044   -2.510  -3.843
H19   0.144   0.596   -2.972
H20   -0.463  -0.727  -1.993
H21   2.006   0.953   -1.129
H22   -0.563  -0.854  2.065
H23   -1.452  0.604   1.668

## N#C[C@H]1COC(=O)[C@@H]1c1ccccc1

4.968 eV higher:
atom  x (Å)   y (Å)   z (Å)
N1    -3.208  1.915   -0.037
C2    -2.321  1.336   -0.475
C3    -1.207  0.716   -1.312
C4    -0.976  0.967   -2.778
O5    0.373   0.657   -2.945
C6    1.034   0.493   -1.731
O7    2.158   0.321   -1.846
C8    0.185   0.790   -0.686
C9    0.273   -0.106  0.496
C10   0.913   -1.317  0.450
C11   1.036   -2.198  1.550
C12   1.001   -1.689  2.760
C13   0.248   -0.406  2.969
C14   0.269   0.447   1.647
H15   -1.660  -0.420  -1.280
H16   -1.675  0.584   -3.363
H17   -1.116  2.171   -2.756
H18   0.299   1.837   -0.322
H19   0.996   -1.841  -0.612
H20   1.406   -3.185  1.470
H21   0.834   -2.260  3.561
H22   0.238   0.082   3.901
H23   -0.141  1.552   1.769

Relaxed:
atom  x (Å)   y (Å)   z (Å)
N1    -3.036  1.985   -0.065
C2    -2.229  1.364   -0.613
C3    -1.189  0.615   -1.305
C4    -0.937  1.107   -2.732
O5    0.402   0.700   -3.022
C6    1.110   0.516   -1.876
O7    2.263   0.214   -1.880
C8    0.205   0.766   -0.674
C9    0.455   -0.104  0.523
C10   0.864   -1.429  0.382
C11   1.025   -2.234  1.503
C12   0.780   -1.722  2.773
C13   0.373   -0.401  2.919
C14   0.213   0.404   1.797
H15   -1.460  -0.442  -1.315
H16   -1.594  0.655   -3.467
H17   -1.007  2.193   -2.792
H18   0.350   1.816   -0.401
H19   1.080   -1.829  -0.599
H20   1.351   -3.258  1.385
H21   0.909   -2.349  3.643
H22   0.184   0.004   3.902
H23   -0.108  1.431   1.912